Bonds broken and formed, computed (isolated molecules, 298.15 K, bond dissociation enthalpies in kJ/mol, from a machine-learned potential, ±2 kJ/mol)

CCNC(=O)NCOC(C)=O + N -> CC(=O)OCNN + CCNC=O; broken N-C in CCNC(=O)NCOC(C)=O 406, N-H in N 449; formed N-N in CC(=O)OCNN 286, C-H in CCNC=O 394; ΔH 855 - 680 = 175 kJ/mol